# Calculated geometry (gas phase, Å, at the energy minimum)

## O/C=N/CC1CCC1, C6H11NO

19
O/C=N/CC1CCC1
O -1.05 3.33 -0.89
C -0.80 2.44 0.08
N 0.19 1.66 0.06
C 0.35 0.75 1.17
C 0.34 -0.70 0.71
C -0.86 -1.22 -0.12
C 0.15 -2.07 -0.93
C 1.27 -1.14 -0.44
H -0.35 3.22 -1.54
H -1.56 2.49 0.87
H 1.31 0.96 1.64
H -0.43 0.89 1.93
H 0.49 -1.34 1.58
H -1.28 -0.43 -0.73
H -1.66 -1.74 0.41
H 0.25 -3.07 -0.52
H -0.01 -2.15 -2.00
H 2.23 -1.58 -0.17
H 1.43 -0.31 -1.13

Rotational constants (GHz): 4.272, 1.080, 1.014

## CCCOC(=O)Cc1cccs1, C9H12O2S

24
CCCOC(=O)Cc1cccs1
C 2.04 0.21 0.98
C 1.15 -0.11 2.18
C 0.01 0.87 2.34
O -0.78 0.94 1.13
C -1.66 -0.06 0.95
O -1.90 -0.91 1.77
C -2.25 0.01 -0.44
C -1.21 -0.32 -1.47
C -0.53 0.55 -2.27
C 0.46 -0.10 -3.07
C 0.50 -1.45 -2.85
S -0.65 -1.93 -1.68
H 2.88 -0.49 0.93
H 1.48 0.14 0.05
H 2.45 1.22 1.06
H 0.74 -1.12 2.09
H 1.73 -0.09 3.10
H -0.64 0.60 3.17
H 0.38 1.89 2.47
H -2.62 1.02 -0.62
H -3.09 -0.69 -0.47
H -0.71 1.61 -2.27
H 1.10 0.41 -3.77
H 1.13 -2.18 -3.32

Rotational constants (GHz): 1.228, 0.606, 0.516

## C#C/C=N\C(C)=O, C5H5NO

12
C#C/C=N\C(C)=O
C 2.45 -0.02 0.79
C 1.55 0.70 0.41
C 0.48 1.55 -0.03
N -0.57 1.15 -0.62
C -0.72 -0.22 -0.93
C -1.54 -0.98 0.07
O -0.28 -0.68 -1.95
H 3.23 -0.66 1.11
H 0.59 2.61 0.18
H -1.70 -1.99 -0.28
H -1.01 -1.00 1.03
H -2.49 -0.48 0.24

Rotational constants (GHz): 4.387, 1.982, 1.836

## CC(=O)NCCCNC(C)=O, C7H14N2O2

25
CC(=O)NCCCNC(C)=O
C 0.62 -3.08 1.79
C 0.56 -1.98 0.77
O 1.40 -1.08 0.74
N -0.47 -2.04 -0.11
C -0.66 -1.07 -1.18
C -1.62 0.05 -0.81
C -1.16 0.88 0.38
N 0.14 1.47 0.18
C 0.28 2.63 -0.50
C 1.70 3.10 -0.70
O -0.68 3.28 -0.91
H -0.18 -3.81 1.69
H 0.57 -2.63 2.78
H 1.58 -3.58 1.70
H -1.13 -2.79 -0.01
H 0.32 -0.66 -1.41
H -1.01 -1.60 -2.06
H -1.72 0.72 -1.68
H -2.61 -0.36 -0.60
H -1.11 0.26 1.28
H -1.87 1.68 0.56
H 0.94 0.89 0.38
H 1.87 3.25 -1.77
H 2.44 2.40 -0.32
H 1.82 4.06 -0.21

Rotational constants (GHz): 1.996, 0.597, 0.513

## O=C(Nc1cn[nH]c1)N[C@@]12CCCC[C@@H]1C[C@H]1CCCCCC[C@@H]12, C19H30N4O

54
O=C(Nc1cn[nH]c1)N[C@@]12CCCC[C@@H]1C[C@H]1CCCCCC[C@@H]12
O -1.97 0.13 0.43
C -1.85 -0.61 -0.53
N -2.82 -1.53 -0.87
C -4.06 -1.62 -0.23
C -5.11 -2.48 -0.61
N -6.16 -2.34 0.19
N -5.78 -1.42 1.07
C -4.53 -0.94 0.87
N -0.77 -0.63 -1.37
C 0.47 0.12 -1.15
C 1.42 -0.29 -2.28
C 1.03 0.29 -3.63
C 0.97 1.81 -3.56
C -0.03 2.25 -2.51
C 0.24 1.64 -1.13
C 1.48 2.20 -0.40
C 2.11 1.02 0.39
C 2.50 1.40 1.82
C 1.37 1.35 2.86
C 1.32 0.06 3.70
C 0.97 -1.26 3.01
C 1.99 -1.77 1.97
C 1.59 -1.52 0.52
C 1.09 -0.11 0.25
H -2.74 -2.01 -1.75
H -5.14 -3.18 -1.43
H -6.42 -1.14 1.79
H -4.07 -0.19 1.49
H -0.69 -1.42 -1.98
H 1.49 -1.38 -2.32
H 2.43 0.06 -2.03
H 0.05 -0.09 -3.93
H 1.74 -0.04 -4.39
H 0.70 2.22 -4.53
H 1.97 2.19 -3.32
H -1.03 1.94 -2.83
H -0.05 3.34 -2.42
H -0.63 1.81 -0.50
H 2.20 2.63 -1.09
H 1.18 3.00 0.28
H 3.03 0.72 -0.13
H 2.91 2.42 1.78
H 3.32 0.77 2.17
H 0.41 1.53 2.39
H 1.52 2.17 3.57
H 2.29 -0.06 4.18
H 0.60 0.22 4.50
H 0.88 -2.01 3.80
H -0.02 -1.20 2.56
H 2.96 -1.32 2.17
H 2.13 -2.84 2.10
H 2.43 -1.76 -0.13
H 0.78 -2.22 0.26
H 0.27 0.09 0.94

Rotational constants (GHz): 0.310, 0.167, 0.128